**Electron affinities of radicals (computed, isolated molecules, 298.15 K, from a machine-learned potential, ±0.5 kcal/mol)**

radical: anion; electron affinity (kcal/mol)
CSC1CCC(=O)[C](N)C1: CSC1CCC(=O)[C-](N)C1; 27.9
CSC1CCC(=O)[C](N(C)C)C1: CSC1CCC(=O)[C-](N(C)C)C1; 33.8
CSC1CCC(=O)C([NH])C1: CSC1CCC(=O)C([NH-])C1; 36.5
[CH2]C(=O)NC1CC(SC)CCC1=O: [CH2-]C(=O)NC1CC(SC)CCC1=O; 41.3
CSC1CCC(=O)[C](F)C1: CSC1CCC(=O)[C-](F)C1; 42.1
CSC1CCC(=O)[C](NC(C)=O)C1: CSC1CCC(=O)[C-](NC(C)=O)C1; 43.0
CSC1C[CH]C(=O)C(N(C)C)C1: CSC1C[CH-]C(=O)C(N(C)C)C1; 45.6
CSC1C[CH]C(=O)C(N)C1: CSC1C[CH-]C(=O)C(N)C1; 46.9
CSC1C[CH]C(=O)C(F)C1: CSC1C[CH-]C(=O)C(F)C1; 48.4
CSC1C[CH]C(=O)C(NC(C)=O)C1: CSC1C[CH-]C(=O)C(NC(C)=O)C1; 52.6
CSC1CCC(=O)C([N]C(C)=O)C1: CSC1CCC(=O)C([N-]C(C)=O)C1; 72.5